# Enthalpies of homolysis, computed (isolated molecules, 298.15 K, machine-learned potential, ±2 kJ/mol)

## COc1ccc(C(C)Cl)cc1

bond  radicals formed               enthalpy of homolysis (kJ/mol)
C-O   [CH3] + CC(Cl)c1ccc([O])cc1   271.8
C-Cl  C[CH]c1ccc(OC)cc1 + [Cl]      303.4
C-C   COc1ccc([CH]Cl)cc1 + [CH3]    322.9
C-H   COc1ccc([C](C)Cl)cc1 + [H]    360.8
C-H   [CH2]Oc1ccc(C(C)Cl)cc1 + [H]  408.8
C-C   COc1cc[c]cc1 + C[CH]Cl        422.2
C-H   [CH2]C(Cl)c1ccc(OC)cc1 + [H]  425.1
C-O   C[O] + CC(Cl)c1cc[c]cc1       427.4
C-H   COc1c[c]c(C(C)Cl)cc1 + [H]    470.9
C-H   COc1[c]cc(C(C)Cl)cc1 + [H]    471.7

## FC(F)(F)OCCC[SiH3]

bond  radicals formed                enthalpy of homolysis (kJ/mol)
C-Si  [CH2]CCOC(F)(F)F + [SiH3]      359.1
C-C   [CH2]COC(F)(F)F + [CH2][SiH3]  367.2
C-C   [CH2]OC(F)(F)F + [CH2]C[SiH3]  371.9
Si-H  FC(F)(F)OCCC[SiH2] + [H]       387.6
C-H   FC(F)(F)OC[CH]C[SiH3] + [H]    409.6
C-H   FC(F)(F)OCC[CH][SiH3] + [H]    410.8
C-H   FC(F)(F)O[CH]CC[SiH3] + [H]    414.9
C-O   [O]C(F)(F)F + [CH2]CC[SiH3]    417.6
C-O   F[C](F)F + [O]CCC[SiH3]        440.6
C-F   [F] + F[C](F)OCCC[SiH3]        536.7

## C#CC1CC(Cc2ccccc2)CO1

bond  radicals formed                 enthalpy of homolysis (kJ/mol)
C-C   C#CC1C[CH]CO1 + [CH2]c1ccccc1   317.2
C-H   C#C[C]1CC(Cc2ccccc2)CO1 + [H]   342.4
C-H   C#CC1CC([CH]c2ccccc2)CO1 + [H]  371.3
C-H   C#CC1CC(Cc2ccccc2)[CH]O1 + [H]  393.8
C-H   C#CC1C[C](Cc2ccccc2)CO1 + [H]   404.8
C-H   C#CC1[CH]C(Cc2ccccc2)CO1 + [H]  414.7
C-C   C#CC1CC([CH2])CO1 + [c]1ccccc1  430.3
C-H   C#CC1CC(Cc2[c]cccc2)CO1 + [H]   469.8
C-H   C#CC1CC(Cc2c[c]ccc2)CO1 + [H]   470.0
C-H   C#CC1CC(Cc2cc[c]cc2)CO1 + [H]   471.7
C-C   [C]#C + [CH]1CC(Cc2ccccc2)CO1   492.0
C-H   [C]#CC1CC(Cc2ccccc2)CO1 + [H]   554.9

## CC(C)c1cccc(C(=O)NCC2CC2)c1

bond  radicals formed                        enthalpy of homolysis (kJ/mol)
C-C   [CH3] + C[CH]c1cccc(C(=O)NCC2CC2)c1    320.3
C-H   C[C](C)c1cccc(C(=O)NCC2CC2)c1 + [H]    363.4
C-H   CC(C)c1cccc(C(=O)N[CH]C2CC2)c1 + [H]   383.4
C-N   CC(C)c1cccc(C([NH])=O)c1 + [CH2]C1CC1  384.2
C-C   [CH2]NC(=O)c1cccc(C(C)C)c1 + [CH]1CC1  384.8
C-N   CC(C)c1cccc([C]=O)c1 + [NH]CC1CC1      401.8
C-C   CC(C)c1c[c]ccc1 + O=[C]NCC1CC1         422.0
C-C   C[CH]C + O=C(NCC1CC1)c1c[c]ccc1        422.7
C-H   [CH2]C(C)c1cccc(C(=O)NCC2CC2)c1 + [H]  424.9
N-H   CC(C)c1cccc(C(=O)[N]CC2CC2)c1 + [H]    442.8
C-H   CC(C)c1cccc(C(=O)NC[C]2CC2)c1 + [H]    445.2
C-H   CC(C)c1cccc(C(=O)NCC2[CH]C2)c1 + [H]   453.8
C-H   CC(C)c1[c]c(C(=O)NCC2CC2)ccc1 + [H]    459.9
C-H   CC(C)c1cc[c]c(C(=O)NCC2CC2)c1 + [H]    463.6
C-H   CC(C)c1[c]ccc(C(=O)NCC2CC2)c1 + [H]    469.1
C-H   CC(C)c1c[c]cc(C(=O)NCC2CC2)c1 + [H]    470.7

## COCOC(=O)NCC(C)=O

bond  radicals formed              enthalpy of homolysis (kJ/mol)
C-C   [CH2]NC(=O)OCOC + C[C]=O     322.6
C-H   COCOC(=O)N[CH]C(C)=O + [H]   338.7
C-O   [CH3] + CC(=O)CNC(=O)OC[O]   340.8
C-C   COCOC(=O)NC[C]=O + [CH3]     362.0
C-O   C[O] + [CH2]OC(=O)NCC(C)=O   368.8
C-O   [CH2]OC + CC(=O)CNC([O])=O   373.6
C-N   COCOC([NH])=O + [CH2]C(C)=O  381.0
C-H   [CH2]C(=O)CNC(=O)OCOC + [H]  398.6
C-O   COC[O] + CC(=O)CN[C]=O       400.2
C-H   [CH2]OCOC(=O)NCC(C)=O + [H]  403.2
C-H   CO[CH]OC(=O)NCC(C)=O + [H]   408.0
C-N   COCO[C]=O + CC(=O)C[NH]      420.8
N-H   COCOC(=O)[N]CC(C)=O + [H]    458.6

## CC(=O)Oc1cccc(NC[N+](=O)[O-])c1

bond  radicals formed                            enthalpy of homolysis (kJ/mol)
C-N   [CH2]Nc1cccc(OC(C)=O)c1 + O=[N+][O-]       230.1
C-O   C[C]=O + [O]c1cccc(NC[N+](=O)[O-])c1       319.5
C-N   CC(=O)Oc1cccc([NH])c1 + [CH2][N+](=O)[O-]  319.8
C-H   CC(=O)Oc1cccc(N[CH][N+](=O)[O-])c1 + [H]   349.2
N-H   CC(=O)Oc1cccc([N]C[N+](=O)[O-])c1 + [H]    391.0
C-C   [CH3] + O=[C]Oc1cccc(NC[N+](=O)[O-])c1     398.7
C-H   [CH2]C(=O)Oc1cccc(NC[N+](=O)[O-])c1 + [H]  412.2
C-O   CC([O])=O + O=[N+]([O-])CNc1c[c]ccc1       419.7
C-N   CC(=O)Oc1c[c]ccc1 + [NH]C[N+](=O)[O-]      427.5
C-H   CC(=O)Oc1[c]c(NC[N+](=O)[O-])ccc1 + [H]    470.3
C-H   CC(=O)Oc1c[c]cc(NC[N+](=O)[O-])c1 + [H]    473.6
C-H   CC(=O)Oc1cc[c]c(NC[N+](=O)[O-])c1 + [H]    474.8
C-H   CC(=O)Oc1[c]ccc(NC[N+](=O)[O-])c1 + [H]    484.7

## C=CC(CO)C(=O)NCC(N)=O

bond  radicals formed                  enthalpy of homolysis (kJ/mol)
C-C   C=C[CH]C(=O)NCC(N)=O + [CH2]O    296.5
C-C   C=C[CH]CO + NC(=O)CN[C]=O        326.6
C-C   [CH2]NC(=O)C(C=C)CO + N[C]=O     343.1
C-H   C=C[C](CO)C(=O)NCC(N)=O + [H]    353.4
C-H   C=CC(CO)C(=O)N[CH]C(N)=O + [H]   356.4
C-H   C=CC([CH]O)C(=O)NCC(N)=O + [H]   394.3
C-N   C=CC(CO)C([NH])=O + [CH2]C(N)=O  403.7
C-C   [CH]=C + NC(=O)CNC(=O)[CH]CO     404.2
C-O   [CH2]C(C=C)C(=O)NCC(N)=O + [OH]  406.5
C-N   C=CC([C]=O)CO + [NH]CC(N)=O      415.8
C-N   C=CC(CO)C(=O)NC[C]=O + [NH2]     427.6
C-H   C=[C]C(CO)C(=O)NCC(N)=O + [H]    449.5
O-H   C=CC(C[O])C(=O)NCC(N)=O + [H]    452.5
N-H   C=CC(CO)C(=O)[N]CC(N)=O + [H]    465.4
C-H   [CH]=CC(CO)C(=O)NCC(N)=O + [H]   465.5
N-H   C=CC(CO)C(=O)NCC([NH])=O + [H]   476.4

## O=Cc1ccc(Cc2ccccc2)nc1

bond  radicals formed                  enthalpy of homolysis (kJ/mol)
C-H   O=Cc1ccc([CH]c2ccccc2)nc1 + [H]  348.7
C-C   O=Cc1cc[c]nc1 + [CH2]c1ccccc1    368.5
C-H   O=[C]c1ccc(Cc2ccccc2)nc1 + [H]   381.2
C-C   [CH2]c1ccc(C=O)cn1 + [c]1ccccc1  381.3
C-C   [CH]=O + [c]1ccc(Cc2ccccc2)nc1   416.3
C-H   O=Cc1[c]nc(Cc2ccccc2)cc1 + [H]   448.6
C-H   O=Cc1ccc(Cc2[c]cccc2)nc1 + [H]   470.6
C-H   O=Cc1ccc(Cc2c[c]ccc2)nc1 + [H]   471.0
C-H   O=Cc1ccc(Cc2cc[c]cc2)nc1 + [H]   472.5
C-H   O=Cc1[c]cc(Cc2ccccc2)nc1 + [H]   473.3
C-H   O=Cc1c[c]c(Cc2ccccc2)nc1 + [H]   473.4